# Electron affinities of radicals, computed (isolated molecules, 298.15 K, ±2 kJ/mol)

| radical | anion | electron affinity (kJ/mol) |
| --- | --- | --- |
| C=COP([O])(=O)O | C=COP(=O)([O-])O | 444.0 |
| C=CCC=COP([O])(=O)O | C=CCC=COP(=O)([O-])O | 447.2 |
| C=CC=COP([O])(=O)O | C=CC=COP(=O)([O-])O | 454.7 |